Bonds broken and formed, calculated (isolated molecules, 298.15 K, bond dissociation enthalpies in kcal/mol, ±0.5 kcal/mol)

CSCC(N)O + chlorine (ClCl) → hydrogen chloride (Cl) + NC(O)CSCCl; broken H-C in CSCC(N)O 93.8, Cl-Cl in chlorine (ClCl) 57.8; formed H-Cl in hydrogen chloride (Cl) 103.0, C-Cl in NC(O)CSCCl 75.4; ΔH 151.6 - 178.4 = -26.8 kcal/mol

N#CC(N)CC1CC1 + methane (C) → CC(N)C#N + methylcyclopropane (CC1CC1); broken C-C in N#CC(N)CC1CC1 72.1, C-H in methane (C) 104.7; formed C-C in CC(N)C#N 74.8, C-H in methylcyclopropane (CC1CC1) 98.5; ΔH 176.8 - 173.3 = 3.5 kcal/mol

N#CC(N)CCO + hydrogen sulfide (S) → N#CC(N)CS + methanol (CO); broken C-C in N#CC(N)CCO 89.9, S-H in hydrogen sulfide (S) 90.9; formed C-S in N#CC(N)CS 76.9, C-H in methanol (CO) 96.0; ΔH 180.8 - 172.9 = 7.9 kcal/mol

N#CCC(N)C#N + methane (C) → CCC(N)C#N + hydrogen cyanide (C#N); broken C-C in N#CCC(N)C#N 119.6, C-H in methane (C) 104.7; formed C-C in CCC(N)C#N 91.8, C-H in hydrogen cyanide (C#N) 126.3; ΔH 224.3 - 218.1 = 6.2 kcal/mol